Bond dissociation enthalpies of CC(C)(C)C1(SC(Br)c2ccccc2O)C([N+](=O)[O-])N1C(N)=O, computed (isolated molecules, 298.15 K, some bonds left out, ±0.8 kcal/mol)

bond: radicals formed | bond dissociation enthalpy (kcal/mol)
C-C: [CH3] + C[C](C)C1(SC(Br)c2ccccc2O)C([N+](=O)[O-])N1C(N)=O | 84.1
C-C: C[C](C)C + NC(=O)N1[C](SC(Br)c2ccccc2O)C1[N+](=O)[O-] | 88.8
C-S: CC(C)(C)[C]1C([N+](=O)[O-])N1C(N)=O + Oc1ccccc1C([S])Br | 78.1
C-S: CC(C)(C)C1([S])C([N+](=O)[O-])N1C(N)=O + Oc1ccccc1[CH]Br | 64.1
C-Br: CC(C)(C)C1(S[CH]c2ccccc2O)C([N+](=O)[O-])N1C(N)=O + [Br] | 57.9
C-C: CC(C)(C)C1(S[CH]Br)C([N+](=O)[O-])N1C(N)=O + Oc1[c]cccc1 | 102.2
C-O: CC(C)(C)C1(SC(Br)c2[c]cccc2)C([N+](=O)[O-])N1C(N)=O + [OH] | 113.0
C-N: CC(C)(C)C1(SC(Br)c2ccccc2O)[N]C1[N+](=O)[O-] + N[C]=O | 89.4
C-N: CC(C)(C)C1(SC(Br)c2ccccc2O)C([N+](=O)[O-])N1[C]=O + [NH2] | 106.2
C-H: CC(C)(C)C1(S[C](Br)c2ccccc2O)C([N+](=O)[O-])N1C(N)=O + [H] | 88.7
C-H: CC(C)(C)C1(SC(Br)c2[c]cccc2O)C([N+](=O)[O-])N1C(N)=O + [H] | 113.8
C-H: CC(C)(C)C1(SC(Br)c2c[c]ccc2O)C([N+](=O)[O-])N1C(N)=O + [H] | 114.9
C-H: CC(C)(C)C1(SC(Br)c2cc[c]cc2O)C([N+](=O)[O-])N1C(N)=O + [H] | 113.9
C-H: CC(C)(C)C1(SC(Br)c2ccc[c]c2O)C([N+](=O)[O-])N1C(N)=O + [H] | 114.4
O-H: CC(C)(C)C1(SC(Br)c2ccccc2[O])C([N+](=O)[O-])N1C(N)=O + [H] | 88.4
C-H: CC(C)(C)C1(SC(Br)c2ccccc2O)[C]([N+](=O)[O-])N1C(N)=O + [H] | 105.4
N-H: CC(C)(C)C1(SC(Br)c2ccccc2O)C([N+](=O)[O-])N1C([NH])=O + [H] | 115.6